# Bond dissociation enthalpy by substituent, calculated (gas phase, 298.15 K, ±2 kJ/mol)

| substituent | molecule | product | bond dissociation enthalpy (kJ/mol) |
| --- | --- | --- | --- |
| cyclopropyl | O=C(NC(O)C1CC1)c1ccccc1 | O=C(NC(O)C1CC1)c1c[c]ccc1 + [H] | 472 |
| formyl | O=CC(O)NC(=O)c1ccccc1 | O=CC(O)NC(=O)c1c[c]ccc1 + [H] | 473 |
| chloro | O=C(NC(O)Cl)c1ccccc1 | O=C(NC(O)Cl)c1c[c]ccc1 + [H] | 474 |
| fluoro | O=C(NC(O)F)c1ccccc1 | O=C(NC(O)F)c1c[c]ccc1 + [H] | 474 |
| acetoxy | CC(=O)OC(O)NC(=O)c1ccccc1 | CC(=O)OC(O)NC(=O)c1c[c]ccc1 + [H] | 469 |
| methoxycarbonyl | COC(=O)C(O)NC(=O)c1ccccc1 | COC(=O)C(O)NC(=O)c1c[c]ccc1 + [H] | 472 |
| acetyl | CC(=O)C(O)NC(=O)c1ccccc1 | CC(=O)C(O)NC(=O)c1c[c]ccc1 + [H] | 472 |
| carboxy | O=C(NC(O)C(=O)O)c1ccccc1 | O=C(NC(O)C(=O)O)c1c[c]ccc1 + [H] | 475 |
| amino | NC(O)NC(=O)c1ccccc1 | NC(O)NC(=O)c1c[c]ccc1 + [H] | 472 |
| methylthio | CSC(O)NC(=O)c1ccccc1 | CSC(O)NC(=O)c1c[c]ccc1 + [H] | 473 |
| nitro | O=C(NC(O)[N+](=O)[O-])c1ccccc1 | O=C(NC(O)[N+](=O)[O-])c1c[c]ccc1 + [H] | 474 |
| methoxy | COC(O)NC(=O)c1ccccc1 | COC(O)NC(=O)c1c[c]ccc1 + [H] | 473 |